Reaction thermochemistry, calculated (isolated molecules, 298.15 K, from a machine-learned potential, ±4 kJ/mol):

reaction: heat of reaction (kJ/mol)
O=C1OCC1(Cl)c1ccc(C(F)(F)F)cc1 + Cl = O=C1OCC1c1ccc(C(F)(F)F)cc1 + ClCl: 108.8
Cc1ccc(C2COC2=O)cc1 + FC(F)F = O=C1OCC1c1ccc(C(F)(F)F)cc1 + C: -19.1